Calculated positions (Å), relaxed molecules. Atoms in no particular order

atom x y z
C1 -1.400 -0.260 0.243
C2 -0.325 0.595 0.801
C3 0.946 0.518 -1.460
H4 1.966 0.599 -1.834
H5 -0.676 1.358 1.483
H6 -0.728 -2.134 1.000
H7 1.184 2.042 0.080
H8 -2.172 0.229 -0.338
C9 -1.450 -1.575 0.425
H10 0.616 -0.518 -1.526
H11 1.577 0.408 1.941
F12 0.136 1.270 -2.306
Br13 -2.811 -2.650 -0.308
H14 1.252 -0.967 0.796
C15 0.835 1.030 -0.065
C16 1.052 0.060 1.067

Bonds of each atom but hydrogen, with their lengths:
C1: C2 1.483, H8 1.083, C9 1.328
C2: C1 1.483, H5 1.082, C15 1.512, C16 1.501
C3: H4 1.089, H10 1.089, F12 1.392, C15 1.490
C9: C1 1.328, H6 1.079, Br13 1.883
F12: C3 1.392
Br13: C9 1.883
C15: C2 1.512, C3 1.490, H7 1.080, C16 1.506
C16: C2 1.501, H11 1.077, H14 1.081, C15 1.506

Double bond: C1=C9

C1=C9 E: C2 and Br13 on opposite sides

SMILES: FC[C@@H]1C[C@@H]1/C=C/Br

Atoms in the order of the SMILES: F12, C3, C15, C16, C2, C1, C9, Br13

---

atom x y z
H1 -0.841 1.402 1.136
H2 -0.868 -1.775 0.623
H3 -0.494 -1.840 -1.118
C4 -0.554 -1.195 -0.242
C5 -1.809 0.955 0.924
S6 -1.789 0.063 -0.640
C7 0.784 -0.561 0.067
C8 1.521 -0.067 -1.079
H9 -2.555 1.739 0.821
O10 1.186 -0.450 1.214
H11 1.201 -0.081 -2.104
N12 3.640 1.000 -0.523
H13 -2.091 0.291 1.737
N14 2.666 0.519 -0.820

Bonds of each atom but hydrogen, with their lengths:
C4: H2 1.088, H3 1.089, S6 1.807, C7 1.513
C5: H1 1.087, S6 1.801, H9 1.087, H13 1.087
S6: C4 1.807, C5 1.801
C7: C4 1.513, C8 1.449, O10 1.220
C8: C7 1.449, H11 1.074, N14 1.312
O10: C7 1.220
N12: N14 1.126
N14: C8 1.312, N12 1.126

Double bonds: C7=O10, C8=N14, N12=N14

SMILES: CSCC(=O)C=[N+]=[N-]

Atoms in the order of the SMILES: C5, S6, C4, C7, O10, C8, N14, N12

---

atom x y z
F1 2.236 -1.450 3.798
O2 -0.982 0.924 -3.391
H3 0.068 1.992 0.497
C4 1.174 -0.693 4.121
H5 0.740 1.889 -4.018
O6 -1.682 -0.587 -1.605
C7 -0.132 1.090 1.059
C8 1.588 -0.936 -1.330
C9 -1.868 0.478 -0.656
H10 -0.734 2.168 -4.976
C11 -1.336 -0.974 1.320
C12 0.352 -0.357 2.913
H13 2.580 -0.506 -1.236
F14 1.648 0.399 4.728
P15 -0.559 -0.506 -2.755
H16 -2.083 -1.672 0.965
H17 -0.798 -2.166 3.022
C18 -0.613 -1.257 2.469
F19 0.474 -1.382 5.028
H20 -2.937 0.510 -0.456
H21 0.141 0.632 -5.122
H22 -1.565 1.428 -1.093
O23 0.757 0.042 -1.958
H24 1.642 -1.846 -1.930
H25 1.202 -1.179 -0.340
H26 1.344 1.512 2.564
C27 -1.099 0.199 0.604
C28 -0.153 1.428 -4.435
C29 0.594 0.819 2.214

Bonds of each atom but hydrogen, with their lengths:
F1: C4 1.344
O2: P15 1.621, C28 1.425
C4: F1 1.344, C12 1.499, F14 1.336, F19 1.337
O6: C9 1.439, P15 1.609
C7: H3 1.081, C27 1.391, C29 1.391
C8: H13 1.085, O23 1.429, H24 1.091, H25 1.090
C9: O6 1.439, H20 1.088, H22 1.089, C27 1.502
C11: H16 1.082, C18 1.387, C27 1.395
C12: C4 1.499, C18 1.392, C29 1.389
F14: C4 1.336
P15: O2 1.621, O6 1.609, O23 1.633
C18: C11 1.387, C12 1.392, H17 1.080
F19: C4 1.337
O23: C8 1.429, P15 1.633
C27: C7 1.391, C9 1.502, C11 1.395
C28: O2 1.425, H5 1.088, H10 1.085, H21 1.092
C29: C7 1.391, C12 1.389, H26 1.079

Aromatic bonds: C7:C27, C7:C29, C11:C18, C11:C27, C12:C18, C12:C29

SMILES: COP(OC)OCc1ccc(C(F)(F)F)cc1

Atoms in the order of the SMILES: C8, O23, P15, O2, C28, O6, C9, C27, C11, C18, C12, C4, F14, F1, F19, C29, C7

---

atom x y z
C1 1.038 -2.787 2.490
H2 -1.020 1.503 1.841
H3 0.680 1.889 1.790
C4 -0.376 2.015 -2.886
H5 1.721 2.459 -2.786
C6 0.253 -0.180 1.654
N7 1.215 -2.954 3.620
H8 -0.447 2.193 -3.950
C9 -0.194 1.552 -0.131
H10 -2.290 1.113 -0.238
H11 1.602 -2.927 0.476
O12 -0.527 -3.986 -0.390
C13 0.446 -1.135 0.747
C14 -1.410 1.409 -0.797
C15 -1.504 1.639 -2.164
H16 0.354 -0.420 2.708
C17 -0.463 -3.407 0.661
H18 -2.455 1.525 -2.665
C19 0.757 -2.579 1.071
H20 0.351 -0.926 -0.312
C21 0.930 1.932 -0.863
H22 -1.302 -3.389 1.376
C23 -0.083 1.253 1.337
C24 0.842 2.164 -2.232
H25 1.880 2.046 -0.357

Bonds of each atom but hydrogen, with their lengths:
C1: N7 1.156, C19 1.461
C4: H8 1.081, C15 1.391, C24 1.390
C6: C13 1.331, H16 1.086, C23 1.506
N7: C1 1.156
C9: C14 1.394, C21 1.394, C23 1.502
O12: C17 1.202
C13: C6 1.331, C19 1.512, H20 1.084
C14: C9 1.394, H10 1.084, C15 1.389
C15: C4 1.391, C14 1.389, H18 1.081
C17: O12 1.202, C19 1.530, H22 1.102
C19: C1 1.461, H11 1.090, C13 1.512, C17 1.530
C21: C9 1.394, C24 1.391, H25 1.082
C23: H2 1.093, H3 1.092, C6 1.506, C9 1.502
C24: C4 1.390, H5 1.080, C21 1.391

Double bonds: C6=C13, O12=C17
Triple bond: C1#N7
Aromatic bonds: C4:C15, C4:C24, C9:C14, C9:C21, C14:C15, C21:C24

C19 [C@@H]: H11, C17, C13 clockwise seen from C1
C13=C6 E: C19 and C23 on opposite sides

SMILES: N#C[C@@H](C=O)/C=C/Cc1ccccc1

Atoms in the order of the SMILES: N7, C1, C19, C17, O12, C13, C6, C23, C9, C14, C15, C4, C24, C21

---

atom x y z
C1 0.899 -0.999 -3.630
H2 1.492 -0.344 0.278
C3 -0.216 -1.337 2.781
C4 -0.595 -0.067 0.620
C5 -0.146 1.042 4.220
C6 0.351 0.060 -4.352
H7 -1.120 -1.303 -0.753
C8 0.066 1.310 -2.314
C9 -0.396 -0.124 2.120
C10 0.029 -0.171 4.878
H11 0.968 1.340 0.240
C12 -0.063 1.219 -3.691
C13 -0.006 -1.357 4.157
C14 0.613 0.256 -1.577
O15 -1.535 0.920 0.260
O16 -1.034 -1.334 0.206
H17 -0.506 2.007 2.335
H18 -0.252 -2.258 2.219
H19 1.459 -1.712 -1.691
H20 -0.123 1.969 4.776
N21 0.095 -0.124 -6.926
H22 0.124 -2.303 4.664
C23 -0.358 1.066 2.847
C24 0.715 0.330 -0.080
H25 -0.267 2.198 -1.799
H26 1.220 -1.891 -4.148
C27 1.026 -0.894 -2.252
H28 -0.483 2.037 -4.258
H29 -2.360 0.696 0.702
C30 0.212 -0.040 -5.777
H31 0.191 -0.189 5.947

Bonds of each atom but hydrogen, with their lengths:
C1: C6 1.394, H26 1.080, C27 1.388
C3: C9 1.393, C13 1.392, H18 1.080
C4: C9 1.514, O15 1.410, O16 1.403, C24 1.537
C5: C10 1.391, H20 1.081, C23 1.389
C6: C1 1.394, C12 1.397, C30 1.435
C8: C12 1.386, C14 1.398, H25 1.079
C9: C3 1.393, C4 1.514, C23 1.395
C10: C5 1.391, C13 1.388, H31 1.081
C12: C6 1.397, C8 1.386, H28 1.080
C13: C3 1.392, C10 1.388, H22 1.081
C14: C8 1.398, C24 1.502, C27 1.396
O15: C4 1.410, H29 0.962
O16: C4 1.403, H7 0.963
N21: C30 1.158
C23: C5 1.389, C9 1.395, H17 1.081
C24: H2 1.089, C4 1.537, H11 1.089, C14 1.502
C27: C1 1.388, C14 1.396, H19 1.082
C30: C6 1.435, N21 1.158

Triple bond: N21#C30
Aromatic bonds: C1:C6, C1:C27, C3:C9, C3:C13, C5:C10, C5:C23, C6:C12, C8:C12, C8:C14, C9:C23, C10:C13, C14:C27

SMILES: N#Cc1ccc(CC(O)(O)c2ccccc2)cc1

Atoms in the order of the SMILES: N21, C30, C6, C1, C27, C14, C24, C4, O16, O15, C9, C3, C13, C10, C5, C23, C8, C12

---

atom x y z
H1 0.967 3.578 0.384
Cl2 -0.371 3.035 -2.153
O3 0.760 0.295 0.482
H4 0.110 0.744 -1.979
C5 -0.360 -3.134 0.728
O6 2.577 2.362 0.477
C7 0.333 1.569 0.011
H8 0.990 2.518 1.805
C9 0.414 -1.988 0.819
H10 -3.081 -1.830 -0.798
H11 -1.736 0.205 -0.649
C12 -2.103 -1.881 -0.341
C13 0.511 1.630 -1.498
H14 -2.227 -3.982 0.075
H15 0.026 -4.066 1.114
H16 1.395 -2.007 1.270
H17 2.782 1.471 0.769
C18 1.204 2.576 0.736
C19 -1.337 -0.719 -0.256
C20 -0.076 -0.778 0.329
H21 -0.711 1.746 0.279
C22 -1.626 -3.088 0.146
H23 1.560 1.750 -1.749

Bonds of each atom but hydrogen, with their lengths:
Cl2: C13 1.784
O3: C7 1.424, C20 1.369
C5: C9 1.386, H15 1.080, C22 1.394
O6: H17 0.960, C18 1.414
C7: O3 1.424, C13 1.521, C18 1.516, H21 1.092
C9: C5 1.386, H16 1.080, C20 1.394
C12: H10 1.081, C19 1.394, C22 1.386
C13: Cl2 1.784, H4 1.085, C7 1.521, H23 1.085
C18: H1 1.088, O6 1.414, C7 1.516, H8 1.092
C19: H11 1.080, C12 1.394, C20 1.391
C20: O3 1.369, C9 1.394, C19 1.391
C22: C5 1.394, C12 1.386, H14 1.080

Aromatic bonds: C5:C9, C5:C22, C9:C20, C12:C19, C12:C22, C19:C20

C7 [C@@H]: H21, C13, O3 clockwise seen from C18

SMILES: OC[C@@H](CCl)Oc1ccccc1

Atoms in the order of the SMILES: O6, C18, C7, C13, Cl2, O3, C20, C19, C12, C22, C5, C9

---

atom x y z
C1 3.106 0.085 -1.276
H2 1.270 1.658 -2.374
C3 1.887 0.422 -0.682
C4 4.024 -0.721 -0.618
H5 -5.258 -0.181 0.799
H6 -5.274 0.785 -0.679
H7 -1.634 2.742 0.048
O8 4.365 -2.428 2.472
C9 1.601 -0.065 0.598
C10 -4.694 0.072 -0.096
C11 0.941 1.272 -1.415
C12 3.705 -1.186 0.648
H13 2.300 -1.251 2.258
H14 -2.421 -1.189 0.568
H15 -3.341 1.638 -1.538
N16 4.666 -2.039 1.353
H17 4.967 -0.992 -1.064
H18 -1.737 0.206 1.428
C19 -1.467 1.865 -0.569
C20 -2.666 -0.258 1.105
C21 -2.678 1.040 -0.910
N22 -3.424 0.667 0.282
O23 5.711 -2.312 0.778
H24 -3.248 -0.512 1.990
C25 -0.262 1.586 -0.987
H26 0.662 0.195 1.066
H27 3.337 0.456 -2.266
C28 2.505 -0.869 1.271
H29 -4.565 -0.843 -0.694
H30 -2.370 0.159 -1.494

Bonds of each atom but hydrogen, with their lengths:
C1: C3 1.397, C4 1.388, H27 1.082
C3: C1 1.397, C9 1.399, C11 1.468
C4: C1 1.388, C12 1.386, H17 1.078
O8: N16 1.222
C9: C3 1.399, H26 1.081, C28 1.384
C10: H5 1.088, H6 1.088, N22 1.453, H29 1.101
C11: H2 1.085, C3 1.468, C25 1.315
C12: C4 1.386, N16 1.466, C28 1.389
N16: O8 1.222, C12 1.466, O23 1.224
C19: H7 1.085, C21 1.504, C25 1.306
C20: H14 1.102, H18 1.088, N22 1.452, H24 1.089
C21: H15 1.092, C19 1.504, N22 1.455, H30 1.101
N22: C10 1.453, C20 1.452, C21 1.455
O23: N16 1.224
C25: C11 1.315, C19 1.306
C28: C9 1.384, C12 1.389, H13 1.078

Double bonds: O8=N16, C11=C25, C19=C25
Aromatic bonds: C1:C3, C1:C4, C3:C9, C4:C12, C9:C28, C12:C28

SMILES: CN(C)CC=C=Cc1ccc([N+](=O)[O-])cc1

Atoms in the order of the SMILES: C10, N22, C20, C21, C19, C25, C11, C3, C1, C4, C12, N16, O8, O23, C28, C9

---

atom x y z
H1 -2.464 -0.840 -2.551
Si2 -0.546 0.239 -1.375
H3 0.755 2.145 -0.398
H4 0.276 -1.714 1.849
H5 -0.978 2.360 -0.185
C6 1.722 -0.308 0.969
H7 -2.224 0.822 -3.081
C8 -1.856 -1.712 0.348
H9 1.750 -0.313 -2.201
H10 1.753 1.221 4.108
H11 1.933 -0.516 3.729
H12 0.705 0.245 -3.505
H13 -0.247 2.652 -1.761
H14 -2.729 -1.066 0.459
H15 -1.776 -2.335 1.238
H16 2.530 -1.022 1.164
C17 1.840 0.782 2.021
H18 1.915 0.151 0.003
C19 -0.600 -0.900 0.132
H20 0.540 -1.397 -2.882
C21 0.736 -0.361 -2.598
C22 0.406 -1.031 1.010
H23 -3.019 0.497 -1.545
C24 -2.220 0.166 -2.209
C25 -0.213 2.008 -0.880
C26 1.462 0.421 3.433
O27 2.222 1.893 1.726
H28 0.384 0.272 3.487
H29 -2.058 -2.362 -0.505

Bonds of each atom but hydrogen, with their lengths:
Si2: C19 1.890, C21 1.871, C24 1.872, C25 1.867
C6: H16 1.096, C17 1.519, H18 1.087, C22 1.502
C8: H14 1.092, H15 1.089, C19 1.511, H29 1.091
C17: C6 1.519, C26 1.506, O27 1.211
C19: Si2 1.890, C8 1.511, C22 1.342
C21: Si2 1.871, H9 1.090, H12 1.091, H20 1.092
C22: H4 1.090, C6 1.502, C19 1.342
C24: H1 1.090, Si2 1.872, H7 1.091, H23 1.090
C25: Si2 1.867, H3 1.090, H5 1.092, H13 1.092
C26: H10 1.086, H11 1.090, C17 1.506, H28 1.090
O27: C17 1.211

Double bonds: C17=O27, C19=C22

C22=C19 Z: C6 and Si2 on the same side

SMILES: CC(=O)C/C=C(/C)[Si](C)(C)C

Atoms in the order of the SMILES: C26, C17, O27, C6, C22, C19, C8, Si2, C21, C24, C25